Reaction enthalpies from bond strengths (calculated, isolated molecules, 298.15 K, bond dissociation enthalpies in kJ/mol, machine-learned potential, ±3 kJ/mol)

N#Cc1ccc(C(O)=CC(=O)CC(F)(F)F)cc1 + hydrogen peroxide (OO) -> OCC(F)(F)F + N#Cc1ccc(C(O)=CC(=O)O)cc1: ΔH -289.2 kJ/mol
  broken: C-C in N#Cc1ccc(C(O)=CC(=O)CC(F)(F)F)cc1 370.6, O-O in hydrogen peroxide (OO) 209.5
  formed: C-O in OCC(F)(F)F 397.9, C-O in N#Cc1ccc(C(O)=CC(=O)O)cc1 471.4